## Conformers, computed (isolated molecules, atoms numbered as in the SMILES, hydrogens last, ±0.4 kJ/mol)

### N[C@H]1SCC[C@]2(OCC3CCCC3)NCN[C@@H]12

conformer: shape | ΔE (kJ/mol)
- 1: H18-N1-C2-S3 57°; C5-C6-O7-C8 -63°; C6-O7-C8-C9 -171°; O7-C8-C9-C10 -64°; N1 on C2 axial; O7 on C6 axial; N14 on C6 equatorial; N16 on C17 equatorial; hydrogen bond N1-H···O7 2.09 Å | 0.0
- 2: H18-N1-C2-S3 -54°; C5-C6-O7-C8 -72°; C6-O7-C8-C9 -178°; O7-C8-C9-C10 62°; hydrogen bond N1-H···O7 2.16 Å | 13.4
- 3: H18-N1-C2-S3 67°; C5-C6-O7-C8 -64°; C6-O7-C8-C9 -152°; O7-C8-C9-C10 -176°; hydrogen bond N1-H···O7 2.16 Å | 15.6
- 4: H18-N1-C2-S3 -54°; C5-C6-O7-C8 -71°; C6-O7-C8-C9 -179°; O7-C8-C9-C10 -179°; hydrogen bond N1-H···O7 2.16 Å | 15.9

### N[C@H]1SCC[C@@]2(OCC3CCCC3)NCN[C@@H]12

- 1: H18-N1-C2-S3 -72°; C5-C6-O7-C8 178°; C6-O7-C8-C9 -155°; O7-C8-C9-C10 -61°; N1 on C2 equatorial; O7 on C6 axial; N14 on C6 equatorial; N16 on C17 axial | 0.0
- 2: H18-N1-C2-S3 -72°; C5-C6-O7-C8 161°; C6-O7-C8-C9 170°; O7-C8-C9-C10 62°; N1 on C2 equatorial; O7 on C6 axial; N14 on C6 equatorial; N16 on C17 axial | 5.0
- 3: H18-N1-C2-S3 146°; C5-C6-O7-C8 55°; C6-O7-C8-C9 165°; O7-C8-C9-C10 -65°; N1 on C2 equatorial; O7 on C6 axial; N14 on C6 equatorial; N16 on C17 axial | 10.7
- 4: H18-N1-C2-S3 -67°; C5-C6-O7-C8 59°; C6-O7-C8-C9 -108°; O7-C8-C9-C10 -57° | 11.5
- 5: H18-N1-C2-S3 -48°; C5-C6-O7-C8 59°; C6-O7-C8-C9 160°; O7-C8-C9-C10 57° | 12.8

### N[C@H]1SCC[C@H]2[C@H]1OCCCN2C(F)(F)F

- 1: H17-N1-C2-S3 180°; C11-N12-C13-F14 158°; N1 on C2 axial; N12 on C6 equatorial; O8 on C7 equatorial | 0.0
- 2: H17-N1-C2-S3 59°; C11-N12-C13-F14 43°; N1 on C2 axial; N12 on C6 equatorial; O8 on C7 equatorial | 11.9
- 3: H17-N1-C2-S3 -52°; C11-N12-C13-F14 158°; N1 on C2 axial; N12 on C6 equatorial; O8 on C7 equatorial | 12.0
- 4: H17-N1-C2-S3 62°; C11-N12-C13-F14 37°; N1 on C2 axial; N12 on C6 equatorial; O8 on C7 equatorial | 15.3
- 5: H17-N1-C2-S3 -170°; C11-N12-C13-F14 162°; N1 on C2 axial; N12 on C6 equatorial; O8 on C7 equatorial | 25.5

### N[C@H]1SCC[C@H]2[C@@H]1OCCCN2C(F)(F)F

- 1: H17-N1-C2-S3 -54°; C11-N12-C13-F14 70° | 0.0
- 2: H17-N1-C2-S3 175°; C11-N12-C13-F14 -171° | 5.4
- 3: H17-N1-C2-S3 -54°; C11-N12-C13-F14 -59° | 8.8
- 4: H17-N1-C2-S3 -170°; C11-N12-C13-F14 54°; N1 on C2 equatorial; N12 on C6 axial; O8 on C7 equatorial | 13.0
- 5: H17-N1-C2-S3 64°; C11-N12-C13-F14 62° | 14.3

### N[C@H]1SCC[C@@H]2[C@H]1OCCCN2C(F)(F)F

- 1: H17-N1-C2-S3 -60°; C11-N12-C13-F14 -156°; N1 on C2 equatorial; N12 on C6 equatorial; O8 on C7 axial | 0.0
- 2: H17-N1-C2-S3 58°; C11-N12-C13-F14 -176°; N1 on C2 equatorial; N12 on C6 equatorial; O8 on C7 axial | 1.5
- 3: H17-N1-C2-S3 165°; C11-N12-C13-F14 84°; N1 on C2 equatorial; N12 on C6 equatorial; O8 on C7 axial | 11.4
- 4: H17-N1-C2-S3 -68°; C11-N12-C13-F14 -160° | 14.0
- 5: H17-N1-C2-S3 58°; C11-N12-C13-F14 -157°; N1 on C2 equatorial; N12 on C6 equatorial; O8 on C7 axial | 21.9

### N[C@H]1SCC[C@@H]2[C@@H]1OCCCN2C(F)(F)F

- 1: H17-N1-C2-S3 -177°; C11-N12-C13-F14 53°; N1 on C2 equatorial; N12 on C6 equatorial; O8 on C7 equatorial | 0.0
- 2: H17-N1-C2-S3 -60°; C11-N12-C13-F14 175°; N1 on C2 equatorial; N12 on C6 equatorial; O8 on C7 equatorial | 2.8
- 3: H17-N1-C2-S3 67°; C11-N12-C13-F14 173°; N1 on C2 equatorial; N12 on C6 equatorial; O8 on C7 equatorial | 6.9
- 4: H17-N1-C2-S3 171°; C11-N12-C13-F14 -157° | 12.1
- 5: H17-N1-C2-S3 -175°; C11-N12-C13-F14 52°; N1 on C2 equatorial; N12 on C6 equatorial; O8 on C7 equatorial | 13.6